**Bond dissociation enthalpies, computed (isolated molecules, 298.15 K, some bonds left out, machine-learned potential, ±1.9 kJ/mol)**

N#CC1CC(S)CO1:

bond: radicals formed; bond dissociation enthalpy (kJ/mol)
C-C: [C]#N + SC1C[CH]OC1; 467
C-S: N#CC1C[CH]CO1 + sulfanyl radical ([SH]); 301
C-H: N#C[C]1CC(S)CO1 + hydrogen atom ([H]); 356
C-H: N#CC1[CH]C(S)CO1 + hydrogen atom ([H]); 411
C-H: N#CC1C[C](S)CO1 + hydrogen atom ([H]); 388
S-H: N#CC1CC([S])CO1 + hydrogen atom ([H]); 368
C-H: N#CC1CC(S)[CH]O1 + hydrogen atom ([H]); 393

Cc1nccn1C(F)F:

C-C: methyl radical ([CH3]) + FC(F)n1[c]ncc1; 461
C-N: CC1=NC=C[N]1 + F[CH]F; 349
C-F: Cc1nccn1[CH]F + fluorine atom ([F]); 498
C-H: [CH2]c1nccn1C(F)F + hydrogen atom ([H]); 378
C-H: Cc1n[c]cn1C(F)F + hydrogen atom ([H]); 494
C-H: Cc1nc[c]n1C(F)F + hydrogen atom ([H]); 507
C-H: Cc1nccn1[C](F)F + hydrogen atom ([H]); 427

OC1C2C=CC12:

C-O: hydroxyl radical ([OH]) + [CH]1C2C=CC12; 426
C-H: O[C]1C2C=CC12 + hydrogen atom ([H]); 424
C-H: OC1[C]2C=CC21 + hydrogen atom ([H]); 462
C-H: OC1C2[C]=CC12 + hydrogen atom ([H]); 460

CSCCC#N:

C-S: methyl radical ([CH3]) + N#CCC[S]; 309
C-S: C[S] + [CH2]CC#N; 306
C-C: [CH2]SC + [CH2]C#N; 313
C-C: [CH2]CSC + [C]#N; 499
C-H: [CH2]SCCC#N + hydrogen atom ([H]); 392
C-H: CS[CH]CC#N + hydrogen atom ([H]); 392
C-H: CSC[CH]C#N + hydrogen atom ([H]); 382

O=C(OCF)OCF:

C-O: O=[C]OCF + [O]CF; 405
C-O: [O]C(=O)OCF + [CH2]F; 398
C-F: [CH2]OC(=O)OCF + fluorine atom ([F]); 482
C-H: O=C(O[CH]F)OCF + hydrogen atom ([H]); 428

NCOC(=O)CN:

C-N: amino radical ([NH2]) + [CH2]OC(=O)CN; 379
C-O: NC[O] + NC[C]=O; 413
C-C: NCO[C]=O + [CH2]N; 357
C-N: [CH2]C(=O)OCN + amino radical ([NH2]); 345
N-H: [NH]COC(=O)CN + hydrogen atom ([H]); 433
C-H: N[CH]OC(=O)CN + hydrogen atom ([H]); 404
C-H: N[CH]C(=O)OCN + hydrogen atom ([H]); 331
N-H: [NH]CC(=O)OCN + hydrogen atom ([H]); 421

CN(C)CCP(C)(C)=O:

C-N: methyl radical ([CH3]) + C[N]CCP(C)(C)=O; 325
C-N: C[N]C + [CH2]CP(C)(C)=O; 332
C-C: [CH2]N(C)C + [CH2]P(C)(C)=O; 343
C-P: [CH2]CN(C)C + C[P](C)=O; 358
C-P: CN(C)CC[P](C)=O + methyl radical ([CH3]); 361
C-H: [CH2]N(C)CCP(C)(C)=O + hydrogen atom ([H]); 385
C-H: CN(C)[CH]CP(C)(C)=O + hydrogen atom ([H]); 382
C-H: CN(C)C[CH]P(C)(C)=O + hydrogen atom ([H]); 415
C-H: [CH2]P(C)(=O)CCN(C)C + hydrogen atom ([H]); 430

CN=C(C)B(O)O:

C-N: methyl radical ([CH3]) + CC(=[N])B(O)O; 299
C-C: CN=[C]B(O)O + methyl radical ([CH3]); 356
C-B: C[C]=NC + O[B]O; 421
B-O: CN=C(C)[B]O + hydroxyl radical ([OH]); 636
C-H: [CH2]N=C(C)B(O)O + hydrogen atom ([H]); 356
C-H: [CH2]C(=NC)B(O)O + hydrogen atom ([H]); 377
O-H: CN=C(C)B([O])O + hydrogen atom ([H]); 457